**Electron affinities of radicals, computed (isolated molecules, 298.15 K, from a machine-learned potential, ±2 kJ/mol)**

{"radical": "O=C([CH]C1CC1)NC[N+](=O)[O-]", "anion": "O=C([CH-]C1CC1)NC[N+](=O)[O-]", "electron_affinity_kj_per_mol": 186}
{"radical": "O=C(CC1CC1)[N]C[N+](=O)[O-]", "anion": "O=C(CC1CC1)[N-]C[N+](=O)[O-]", "electron_affinity_kj_per_mol": 340}